**Isomers of C10H11FOSi (computed, gas phase, 298.15 K, machine-learned potential, ±0.2 kcal/mol)**

isomer,enthalpy above the lowest of these (kcal/mol)
O=C(/C=C/[SiH3])Cc1ccc(F)cc1,1.0
O=C(/C=C\[SiH3])Cc1ccc(F)cc1,0.0